**Computed reaction enthalpies from bond strengths (gas phase, 298.15 K, bond dissociation enthalpies in kJ/mol, from a machine-learned potential, ±2 kJ/mol)**

O=C(O)N1CCC(S)CC1 + N → NC(=O)N1CCC(S)CC1 + O: ΔH 8 kJ/mol
  broken: C-O in O=C(O)N1CCC(S)CC1 451, N-H in N 449
  formed: C-N in NC(=O)N1CCC(S)CC1 396, O-H in O 496

CC(C)(C)C(=O)C=CC(O)C1CCC1 + OO → CC(C)(C)C(=O)C=CO + OC(O)C1CCC1: ΔH -297 kJ/mol
  broken: C-C in CC(C)(C)C(=O)C=CC(O)C1CCC1 414, O-O in OO 210
  formed: C-O in CC(C)(C)C(=O)C=CO 507, C-O in OC(O)C1CCC1 414

CCCC(=O)N(C)CC1CC1 + S → SCC1CC1 + CCCC(=O)NC: ΔH -7 kJ/mol
  broken: C-N in CCCC(=O)N(C)CC1CC1 365, S-H in S 380
  formed: C-S in SCC1CC1 303, N-H in CCCC(=O)NC 449

C#CCNS(=O)(=O)CCl + Cl → C#CCCl + NS(=O)(=O)CCl: ΔH 16 kJ/mol
  broken: C-N in C#CCNS(=O)(=O)CCl 326, Cl-H in Cl 431
  formed: C-Cl in C#CCCl 291, N-H in NS(=O)(=O)CCl 450